Geometry, computed (gas phase, Å, at the energy minimum)

N#Cc1ccc(C(=O)C(=O)[C@@H]2CO2)cc1, C11H7NO3

22
N#Cc1ccc(C(=O)C(=O)[C@@H]2CO2)cc1 C11H7NO3
C -2.723 -0.179 0.905
O 0.943 1.827 1.202
C 2.890 2.303 -1.071
H 0.558 -1.766 -0.406
C -1.530 0.511 1.020
H -1.576 -2.994 -0.623
H 2.421 2.885 -0.291
C 2.897 0.837 -0.967
C -1.552 -2.015 -0.167
O 2.003 1.514 -1.855
N -4.967 -2.739 0.080
H 3.697 2.763 -1.625
C -0.345 -0.055 0.543
C 0.903 0.739 0.667
O 2.669 -0.854 0.679
C 2.217 0.139 0.158
H -3.647 0.249 1.267
C -0.358 -1.318 -0.049
C -2.732 -1.444 0.309
H -1.493 1.491 1.472
H 3.694 0.269 -1.431
C -3.969 -2.161 0.183

Rotational constants (GHz): 1.593, 0.296, 0.284

C[C@@H](CCc1ccccc1)[C@H](c1cnsc1)S(N)(=O)=O, C14H18N2O2S2

38
C[C@@H](CCc1ccccc1)[C@H](c1cnsc1)S(N)(=O)=O C14H18N2O2S2
H -4.342 -0.720 0.509
C -3.704 -1.175 1.255
S -3.068 -2.246 3.321
C 0.265 0.323 1.251
N -1.690 -3.358 -1.147
C 2.086 2.667 -0.817
H -0.300 0.352 2.186
H -1.655 -3.606 -2.125
H 2.801 3.610 -2.607
C 1.285 1.467 1.254
C 3.598 1.630 -2.379
C -1.654 1.572 0.187
H 1.487 3.519 -0.520
H 0.803 -0.625 1.235
O 0.308 -2.752 0.223
S -0.552 -2.227 -0.794
H -2.320 1.629 -0.675
H -2.265 1.495 1.088
H 2.896 -0.457 0.195
H 1.947 1.327 2.111
H -1.098 2.506 0.235
C -1.802 -1.966 2.230
H -2.263 -0.716 -0.909
C 2.828 2.720 -1.994
C -1.545 -0.901 -0.106
H 4.174 1.666 -3.294
C 2.104 1.532 -0.009
C 3.621 0.489 -1.583
H 0.784 2.424 1.405
C -2.303 -1.355 1.105
O -0.021 -1.763 -2.037
H -1.636 -4.158 -0.534
C 2.880 0.442 -0.409
H 4.211 -0.367 -1.879
C -0.704 0.383 0.071
H -0.784 -2.262 2.425
N -4.247 -1.595 2.380
H -0.124 0.494 -0.849

Rotational constants (GHz): 0.549, 0.175, 0.154

COC(=O)c1[nH]nc(O[C@@H]2[C@@H]3[C@@H](/C=N/O)CCC[C@@]32O)c1N, C13H18N4O5

40
COC(=O)c1[nH]nc(O[C@@H]2[C@@H]3[C@@H](/C=N/O)CCC[C@@]32O)c1N C13H18N4O5
H -1.759 0.399 0.030
H 0.357 -6.544 -2.152
C -0.809 1.605 -1.505
H -0.159 -1.922 2.256
O 0.328 -5.074 0.002
H -2.865 1.160 -1.098
H 2.240 1.495 0.235
H -1.065 4.841 1.714
O 1.281 2.862 -1.737
H -0.561 0.717 -2.091
N 1.615 -2.084 -1.536
H 1.894 -6.729 -1.291
C -1.948 1.316 -0.529
C 1.159 1.448 0.242
N 1.587 -0.805 -1.129
C 1.393 -6.222 -2.111
C -0.903 2.634 1.346
H 2.096 -2.339 -2.376
C -2.129 2.474 0.442
H 1.735 2.210 -2.280
C 0.909 -0.834 0.009
H -2.284 3.400 -0.121
H 1.896 -6.420 -3.050
N -1.127 3.754 3.452
H -0.857 1.779 2.022
N -0.297 -2.494 1.440
O 1.463 -4.801 -1.930
H -1.312 4.805 4.980
O 0.643 0.251 0.765
C 0.978 -2.919 -0.664
O -1.260 5.021 4.046
H 1.015 3.572 0.707
H -0.274 -3.484 1.633
C 0.875 -4.357 -0.806
H -3.010 2.322 1.066
C -1.036 3.861 2.187
C 0.492 -2.134 0.365
C 0.444 2.151 -0.864
C 0.389 2.706 0.537
H -1.135 2.376 -2.206

Rotational constants (GHz): 0.630, 0.124, 0.114

COC(=O)c1[nH]nc(O[C@@H]2[C@@H]3[C@@H](/C=N\O)CCC[C@@]32O)c1N, C13H18N4O5

40
COC(=O)c1[nH]nc(O[C@@H]2[C@@H]3[C@@H](/C=N\O)CCC[C@@]32O)c1N C13H18N4O5
H 4.149 5.361 0.849
H 4.627 4.563 2.374
C -1.916 -0.830 -1.169
H -1.142 -0.376 -3.077
O -2.429 -4.548 1.389
C -1.405 -4.311 -0.558
H 0.989 -3.536 -1.094
N -0.243 3.150 0.040
N 2.095 1.013 1.681
O -0.442 -0.184 0.753
C -1.943 -1.945 -0.154
H -2.972 -5.233 1.785
C -1.721 -0.530 0.285
H 3.295 5.753 2.351
N -0.924 1.998 -0.023
H -1.177 -4.689 -1.548
H -2.929 -2.316 0.091
H -2.527 -0.020 0.796
H 0.995 -1.904 -0.445
H 0.836 -1.943 -2.957
H -0.620 3.997 -0.342
H -0.026 0.008 -1.778
H -0.535 -3.115 0.935
C -0.037 -2.072 -2.317
C 1.808 4.176 0.878
C 0.948 3.020 0.690
C 3.801 4.966 1.800
O 1.560 5.283 0.463
C -0.840 -2.993 -0.107
O 2.912 3.863 1.581
C 0.381 -2.639 -0.966
N -2.155 -5.091 0.120
O -3.172 -0.487 -1.692
C -0.745 -0.735 -2.129
H 1.784 0.212 2.207
H -3.194 0.472 -1.757
H -0.708 -2.769 -2.826
C -0.142 1.122 0.591
H 2.708 1.610 2.211
C 1.055 1.694 1.069

Rotational constants (GHz): 0.670, 0.127, 0.119

FC(F)(F)C1CC1 (trifluoromethylcyclopropane), C4H5F3

12
FC(F)(F)C1CC1 C4H5F3
H 1.184 -1.713 0.759
H 1.198 1.348 0.250
H 1.343 -0.880 -0.856
F -1.949 1.317 -0.476
H -1.039 -0.614 1.103
C -1.107 0.334 -0.821
F -1.843 -0.613 -1.419
F -0.279 0.834 -1.748
H 1.034 0.549 1.881
C 0.960 -0.851 0.152
C -0.376 -0.202 0.359
C 0.872 0.491 0.817

Rotational constants (GHz): 4.475, 2.167, 2.039